Tautomers, computed (isolated molecules, 298.15 K, ±0.4 kcal/mol)

tautomer A: tautomer B, ΔH (A to B) (kcal/mol), ΔG (A to B) (kcal/mol), B at equilibrium (%)
- CSCC=CC(=O)CF: CSCC=CC(O)=CF, 7.1, 7.8, <1